**Conformers, calculated (gas phase, atoms numbered as in the SMILES, hydrogens last, ±0.4 kJ/mol)**

C#CCC(=O)c1cccc(N)c1

conformer: shape | energy above the lowest (kJ/mol)
1: C2-C3-C4-O5 112°; C3-C4-C6-C7 1°; C9-C10-N11-H19 28° | 0.00
2: C2-C3-C4-O5 112°; C3-C4-C6-C7 -178°; C9-C10-N11-H19 -156° | 1.48
3: C2-C3-C4-O5 1°; C3-C4-C6-C7 -1°; C9-C10-N11-H19 -27° | 2.91
4: C2-C3-C4-O5 2°; C3-C4-C6-C7 177°; C9-C10-N11-H19 26° | 5.88

CO/N=C/c1nnn(C(C)(C)C)n1

1: C1-O2-N3-C4 179°; N3-C4-C5-N6 179°; N7-N8-C9-C10 -127° | 0.00
2: C1-O2-N3-C4 -180°; N3-C4-C5-N6 0°; N7-N8-C9-C10 116° | 2.38